Computed tautomers (isolated molecules, 298.15 K, ±0.3 to 0.7 kcal/mol)

tautomer A	tautomer B	ΔH (A to B) (kcal/mol)	ΔG (A to B) (kcal/mol)
CC(=O)c1cncc(C(=O)O)c1	C=C(O)c1cncc(C(=O)O)c1	11.4	11.8
CC(=O)OCC(N)C[N+](=O)[O-]	C=C(O)OCC(N)C[N+](=O)[O-]	25.8	25.6
CC(=O)OCC(N)C[N+](=O)[O-]	C=C(O)OCC(N)C=[N+]([O-])O	38.0	37.9
CC(=O)OCC(N)C[N+](=O)[O-]	CC(=O)OCC(N)C=[N+]([O-])O	11.6	11.8
CS(=O)(=O)C1CC(=O)N(C=O)C1	CS(=O)(=O)C1C=C(O)N(C=O)C1	16.7	16.8
COP(=O)(OC)OCC(N)=O	COP(=O)(OC)OC=C(N)O	22.5	22.5
COP(=O)(OC)OCC(N)=O	COP(=O)(OC)OCC(=N)O	13.3	13.0
CC(=O)Oc1cccc(S(=O)(=O)NCC=O)c1	CC(=O)Oc1cccc(S(=O)(=O)NC=CO)c1	5.8	6.0
CC(=O)Oc1cccc(S(=O)(=O)NCC=O)c1	C=C(O)Oc1cccc(S(=O)(=O)NCC=O)c1	25.5	26.4
CC(=O)Oc1cccc(S(=O)(=O)NCC=O)c1	C=C(O)Oc1cccc(S(=O)(=O)NC=CO)c1	33.6	33.3
CC(=O)SCN(C)C	C=C(O)SCN(C)C	17.6	18.9
CC=CC(C)=O	C=C(O)C=CC	10.6	11.1
CC=CC(C)=O	C=CCC(C)=O	4.7	4.4
CC=CC(C)=O	C=CCC(=C)O	15.9	16.3
CC=CC(C)=O	C=CC=C(C)O	10.1	10.5
CSC1CCN(Cl)C(=O)C1	CSC1C=C(O)N(Cl)CC1	16.8	16.8